## Bond strengths (calculated, isolated molecules, 298.15 K, ±2 kJ/mol)

### CC1c2c(cccc2[Si](C)(C)COC(C#N)P(C)C)CC1C(F)F

| bond | radicals formed | bond dissociation enthalpy (kJ/mol) |
| --- | --- | --- |
| C-P | CC1c2c(cccc2[Si](C)(C)CO[CH]C#N)CC1C(F)F + C[P]C | 258.4 |
| C-O | CC1c2c(cccc2[Si](C)(C)C[O])CC1C(F)F + CP(C)[CH]C#N | 266.8 |
| C-C | [CH3] + CP(C)C(C#N)OC[Si](C)(C)c1cccc2c1[CH]C(C(F)F)C2 | 317.0 |
| C-O | [CH2][Si](C)(C)c1cccc2c1C(C)C(C(F)F)C2 + CP(C)C([O])C#N | 319.2 |
| C-P | C[P]C(C#N)OC[Si](C)(C)c1cccc2c1C(C)C(C(F)F)C2 + [CH3] | 323.3 |
| C-H | CC1c2c(cccc2[Si](C)(C)CO[C](C#N)P(C)C)CC1C(F)F + [H] | 358.2 |
| C-H | CC1c2c(cccc2[Si](C)(C)COC(C#N)P(C)C)[CH]C1C(F)F + [H] | 365.3 |
| C-Si | CC1c2c(cccc2[Si](C)C)CC1C(F)F + [CH2]OC(C#N)P(C)C | 366.0 |
| C-H | C[C]1c2c(cccc2[Si](C)(C)COC(C#N)P(C)C)CC1C(F)F + [H] | 366.3 |
| C-H | CC1c2c(cccc2[Si](C)(C)[CH]OC(C#N)P(C)C)CC1C(F)F + [H] | 380.1 |
| C-Si | CC1c2c(cccc2[Si](C)COC(C#N)P(C)C)CC1C(F)F + [CH3] | 387.7 |
| C-C | CC1[CH]Cc2cccc([Si](C)(C)COC(C#N)P(C)C)c21 + F[CH]F | 396.4 |
| C-H | CC1[C](C(F)F)Cc2cccc([Si](C)(C)COC(C#N)P(C)C)c21 + [H] | 407.4 |
| C-H | [CH2]P(C)C(C#N)OC[Si](C)(C)c1cccc2c1C(C)C(C(F)F)C2 + [H] | 413.2 |
| C-H | [CH2]C1c2c(cccc2[Si](C)(C)COC(C#N)P(C)C)CC1C(F)F + [H] | 423.2 |
| C-H | [CH2][Si](C)(COC(C#N)P(C)C)c1cccc2c1C(C)C(C(F)F)C2 + [H] | 424.1 |
| C-H | CC1c2c(cccc2[Si](C)(C)COC(C#N)P(C)C)CC1[C](F)F + [H] | 427.3 |
| C-Si | CC1c2[c]cccc2CC1C(F)F + C[Si](C)COC(C#N)P(C)C | 440.6 |
| C-H | CC1c2c([Si](C)(C)COC(C#N)P(C)C)[c]ccc2CC1C(F)F + [H] | 461.6 |
| C-H | CC1c2c(c[c]cc2[Si](C)(C)COC(C#N)P(C)C)CC1C(F)F + [H] | 470.0 |
| C-H | CC1c2c([c]ccc2[Si](C)(C)COC(C#N)P(C)C)CC1C(F)F + [H] | 470.1 |
| C-C | CC1c2c(cccc2[Si](C)(C)CO[CH]P(C)C)CC1C(F)F + [C]#N | 470.5 |
| C-F | CC1c2c(cccc2[Si](C)(C)COC(C#N)P(C)C)CC1[CH]F + [F] | 509.5 |

### CP(C)(=O)Cc1ccc([N+](=O)[O-])cc1

| bond | radicals formed | bond dissociation enthalpy (kJ/mol) |
| --- | --- | --- |
| C-P | C[P](C)=O + [CH2]c1ccc([N+](=O)[O-])cc1 | 307.6 |
| C-N | CP(C)(=O)Cc1cc[c]cc1 + O=[N+][O-] | 309.7 |
| C-P | [CH3] + C[P](=O)Cc1ccc([N+](=O)[O-])cc1 | 362.2 |
| C-H | CP(C)(=O)[CH]c1ccc([N+](=O)[O-])cc1 + [H] | 373.1 |
| C-H | [CH2]P(C)(=O)Cc1ccc([N+](=O)[O-])cc1 + [H] | 431.5 |
| C-C | [CH2]P(C)(C)=O + O=[N+]([O-])c1cc[c]cc1 | 439.5 |
| C-H | CP(C)(=O)Cc1[c]cc([N+](=O)[O-])cc1 + [H] | 473.6 |
| C-H | CP(C)(=O)Cc1c[c]c([N+](=O)[O-])cc1 + [H] | 483.2 |

### C#CC(CS)CCC=C

| bond | radicals formed | bond dissociation enthalpy (kJ/mol) |
| --- | --- | --- |
| C-C | C#C[CH]CCC=C + [CH2]S | 304.5 |
| C-S | C#CC([CH2])CCC=C + [SH] | 317.5 |
| C-C | C#CC([CH2])CS + [CH2]C=C | 318.8 |
| C-C | C#C[CH]CS + [CH2]CC=C | 328.2 |
| C-H | C#CC(CS)C[CH]C=C + [H] | 357.3 |
| C-H | C#C[C](CS)CCC=C + [H] | 363.1 |
| S-H | C#CC(C[S])CCC=C + [H] | 366.2 |
| C-H | C#CC([CH]S)CCC=C + [H] | 397.3 |
| C-H | C#CC([CH]CC=C)CS + [H] | 420.6 |
| C-C | C#CC(C[CH2])CS + [CH]=C | 422.0 |
| C-H | C#CC(CS)CC[C]=C + [H] | 450.3 |
| C-H | [CH]=CCCC(C#C)CS + [H] | 466.1 |
| C-C | [C]#C + C=CCC[CH]CS | 515.3 |
| C-H | [C]#CC(CS)CCC=C + [H] | 556.9 |